Computed vibrations (gas phase, harmonic):

CC(=O)CO[C@H]1SCCC[C@]1(C)C(=O)NC1CCCC1, C15H25NO3S:

Harmonic vibrations (cm^-1): 30, 32, 38, 49, 62, 73, 89, 113, 116, 139, 140, 189, 209, 222, 235, 245, 266, 274, 293, 323, 333, 358, 385, 388, 431, 449, 459, 474, 491, 522, 529, 559, 604, 621, 683, 706, 758, 773, 782, 820, 827, 855, 857, 870, 874, 894, 919, 924, 946, 962, 976, 980, 1000, 1010, 1034, 1041, 1045, 1077, 1088, 1106, 1109, 1117, 1128, 1153, 1186, 1197, 1205, 1216, 1223, 1250, 1264, 1271, 1280, 1295, 1300, 1314, 1317, 1329, 1336, 1344, 1353, 1355, 1363, 1382, 1389, 1396, 1404, 1406, 1412, 1466, 1470, 1476, 1486, 1487, 1487, 1490, 1493, 1496, 1501, 1509, 1515, 1562, 1717, 1791, 3000, 3022, 3029, 3032, 3040, 3044, 3048, 3053, 3061, 3064, 3065, 3070, 3076, 3082, 3096, 3100, 3114, 3115, 3116, 3118, 3122, 3127, 3146, 3163, 3676
Zero-point energy: 1025.0 kJ/mol
Entropy at 298.15 K (vibrations below 60 cm^-1 counted as 60): 630.4 J/(mol K)
Rotational constants (GHz): 0.512, 0.189, 0.168

CC(=O)COc1c(C)cccc1C(=O)Nc1noc(C(=O)O)n1, C14H13N3O6:

Harmonic vibrations (cm^-1): 11, 26, 29, 51, 57, 58, 70, 79, 90, 118, 123, 165, 172, 179, 193, 216, 224, 279, 318, 331, 356, 374, 386, 409, 427, 481, 489, 507, 518, 542, 577, 582, 614, 641, 644, 705, 729, 733, 750, 769, 784, 808, 813, 823, 847, 864, 880, 943, 946, 968, 1006, 1015, 1024, 1034, 1054, 1060, 1069, 1097, 1107, 1150, 1189, 1199, 1225, 1256, 1272, 1286, 1294, 1319, 1325, 1381, 1388, 1403, 1424, 1453, 1465, 1474, 1482, 1485, 1496, 1504, 1509, 1519, 1585, 1636, 1639, 1645, 1774, 1782, 1862, 3014, 3037, 3045, 3105, 3111, 3114, 3139, 3168, 3182, 3203, 3218, 3507, 3697
Zero-point energy: 700.6 kJ/mol
Entropy at 298.15 K (vibrations below 60 cm^-1 counted as 60): 648.6 J/(mol K)
Rotational constants (GHz): 0.418, 0.146, 0.114

CC(=O)COc1cc(/C(C)=N/O)ccc1F, C11H12FNO3:

Harmonic vibrations (cm^-1): 21, 41, 44, 60, 95, 117, 131, 143, 179, 224, 245, 290, 309, 321, 363, 375, 414, 427, 451, 462, 494, 523, 529, 533, 607, 642, 648, 733, 745, 778, 796, 834, 881, 898, 904, 951, 979, 1010, 1026, 1057, 1090, 1103, 1111, 1149, 1225, 1265, 1274, 1294, 1302, 1326, 1346, 1372, 1399, 1406, 1407, 1460, 1468, 1480, 1487, 1495, 1501, 1562, 1643, 1653, 1690, 1781, 3047, 3051, 3061, 3117, 3117, 3119, 3168, 3179, 3207, 3218, 3221, 3842
Zero-point energy: 567.7 kJ/mol
Entropy at 298.15 K (vibrations below 60 cm^-1 counted as 60): 532.2 J/(mol K)
Rotational constants (GHz): 0.604, 0.409, 0.262

CC(=O)COc1ccccc1CS, C10H12O2S:

Harmonic vibrations (cm^-1): 41, 57, 64, 75, 117, 156, 176, 213, 251, 270, 323, 323, 418, 454, 459, 517, 524, 557, 586, 625, 692, 744, 762, 766, 787, 804, 851, 872, 891, 954, 988, 992, 1011, 1067, 1093, 1103, 1145, 1181, 1201, 1218, 1242, 1277, 1282, 1292, 1328, 1351, 1377, 1398, 1467, 1471, 1479, 1486, 1495, 1534, 1639, 1652, 1779, 2718, 3043, 3058, 3081, 3113, 3115, 3140, 3168, 3178, 3192, 3208, 3215
Zero-point energy: 521.0 kJ/mol
Entropy at 298.15 K (vibrations below 60 cm^-1 counted as 60): 480.8 J/(mol K)
Rotational constants (GHz): 0.871, 0.570, 0.397